Calculated bonds broken and formed (isolated molecules, 298.15 K, bond dissociation enthalpies in kJ/mol, ±2 kJ/mol)

NC1CCCC(N)N1 + hydrogen chloride, Cl → NC1CC(Cl)CC(N)N1 + hydrogen, [H][H]: ΔH 53.7 kJ/mol
  broken: C-H in NC1CCCC(N)N1 413.2, Cl-H in hydrogen chloride, Cl 431.1
  formed: C-Cl in NC1CC(Cl)CC(N)N1 355.2, H-H in hydrogen, [H][H] 435.4

NC1CCCC(c2ccccc2)N1 + hydrogen peroxide, OO → hydroxylamine, NO + OC1CCCC(c2ccccc2)N1: ΔH -99.6 kJ/mol
  broken: N-C in NC1CCCC(c2ccccc2)N1 348.0, O-O in hydrogen peroxide, OO 209.5
  formed: N-O in hydroxylamine, NO 265.9, C-O in OC1CCCC(c2ccccc2)N1 391.2

NC1CCCCN1 + hydrogen, [H][H] → ammonia, N + piperidine, C1CCNCC1: ΔH -50.0 kJ/mol
  broken: N-C in NC1CCCCN1 347.5, H-H in hydrogen, [H][H] 435.4
  formed: N-H in ammonia, N 448.6, C-H in piperidine, C1CCNCC1 384.3

NCC1CCCC(C(=O)O)N1 + hydrogen peroxide, OO → O=C(O)C1CCCC(CO)N1 + hydroxylamine, NO: ΔH -93.1 kJ/mol
  broken: C-N in NCC1CCCC(C(=O)O)N1 364.9, O-O in hydrogen peroxide, OO 209.5
  formed: C-O in O=C(O)C1CCCC(CO)N1 401.6, N-O in hydroxylamine, NO 265.9